Calculated positions (Å), relaxed molecules. Atoms in the order of the SMILES, hydrogens last

atom x y z
C1 3.417 -1.954 0.970
C2 2.403 -1.027 0.363
C3 2.171 0.237 0.909
C4 1.255 1.108 0.336
C5 0.541 0.736 -0.803
C6 -0.489 1.670 -1.393
C7 -1.761 1.588 -0.593
S8 -2.237 2.679 0.519
O9 -2.413 0.460 -0.893
C10 -3.586 0.156 -0.141
C11 -3.242 -0.206 1.290
O12 -4.093 -0.430 2.110
C13 0.762 -0.525 -1.347
C14 1.683 -1.393 -0.772
H15 3.448 -1.846 2.053
H16 4.416 -1.737 0.589
H17 3.190 -2.992 0.734
H18 2.715 0.541 1.794
H19 1.081 2.080 0.779
H20 -0.136 2.697 -1.375
H21 -0.707 1.381 -2.422
H22 -4.288 0.988 -0.153
H23 -4.020 -0.711 -0.631
H24 -2.165 -0.298 1.512
H25 0.208 -0.832 -2.226
H26 1.841 -2.371 -1.210

SMILES: Cc1ccc(CC(=S)OCC=O)cc1

---

atom x y z
C1 1.955 -3.355 1.398
C2 1.472 -2.302 1.057
C3 0.885 -1.077 0.658
C4 1.445 0.175 0.664
C5 0.553 1.173 0.200
C6 -0.669 0.670 -0.150
C7 -1.845 1.438 -0.680
C8 -2.043 1.251 -2.122
N9 -2.197 1.102 -3.258
S10 -0.739 -1.028 0.078
H11 2.385 -4.278 1.699
H12 2.456 0.360 0.993
H13 0.799 2.222 0.128
H14 -2.765 1.150 -0.172
H15 -1.690 2.500 -0.491

SMILES: C#Cc1ccc(CC#N)s1